Reaction enthalpies from bond strengths (calculated, isolated molecules, 298.15 K, bond dissociation enthalpies in kJ/mol, from a machine-learned potential, ±2 kJ/mol):

CC(C=O)P(C)C + hydrogen peroxide (OO) -> formic acid (O=CO) + CC(O)P(C)C
Broken: C-C in CC(C=O)P(C)C 331, O-O in hydrogen peroxide (OO) 210
Formed: C-O in formic acid (O=CO) 457, C-O in CC(O)P(C)C 374
ΔH = 541 - 831 = -290 kJ/mol

CC(C=O)[N+](=O)[O-] + water (O) -> methanol (CO) + O=CC[N+](=O)[O-]
Broken: C-C in CC(C=O)[N+](=O)[O-] 359, O-H in water (O) 496
Formed: C-O in methanol (CO) 384, C-H in O=CC[N+](=O)[O-] 393
ΔH = 855 - 777 = 78 kJ/mol

CC(C=O)c1ccc(Cl)cc1 + hydrogen chloride (Cl) -> CC(Cl)c1ccc(Cl)cc1 + formaldehyde (C=O)
Broken: C-C in CC(C=O)c1ccc(Cl)cc1 293, Cl-H in hydrogen chloride (Cl) 431
Formed: C-Cl in CC(Cl)c1ccc(Cl)cc1 301, C-H in formaldehyde (C=O) 368
ΔH = 724 - 669 = 55 kJ/mol

CC(C=O)c1ccc(F)cc1 + hydrogen sulfide (S) -> O=CC(CS)c1ccc(F)cc1 + hydrogen ([H][H])
Broken: C-H in CC(C=O)c1ccc(F)cc1 427, S-H in hydrogen sulfide (S) 380
Formed: C-S in O=CC(CS)c1ccc(F)cc1 317, H-H in hydrogen ([H][H]) 435
ΔH = 807 - 752 = 55 kJ/mol